## Calculated reaction enthalpies from bond strengths (isolated molecules, 298.15 K, bond dissociation enthalpies in kJ/mol, ±2 kJ/mol)

CN=C(CC(F)(F)F)OC + hydrogen, [H][H] → methanol, CO + CN=CCC(F)(F)F
Broken: O-C in CN=C(CC(F)(F)F)OC 398, H-H in hydrogen, [H][H] 435
Formed: O-H in methanol, CO 438, C-H in CN=CCC(F)(F)F 410
ΔH = 833 - 848 = -15 kJ/mol

C=CC(=O)N=[N+]=[N-] + hydrogen fluoride, F → C=CF + [N-]=[N+]=NC=O
Broken: C-C in C=CC(=O)N=[N+]=[N-] 424, F-H in hydrogen fluoride, F 570
Formed: C-F in C=CF 519, C-H in [N-]=[N+]=NC=O 397
ΔH = 994 - 916 = 78 kJ/mol

NCc1ccc2cc(Br)oc2c1 + chloromethane, CCl → ethylamine, CCN + Clc1ccc2cc(Br)oc2c1
Broken: C-C in NCc1ccc2cc(Br)oc2c1 400, C-Cl in chloromethane, CCl 350
Formed: C-C in ethylamine, CCN 345, C-Cl in Clc1ccc2cc(Br)oc2c1 404
ΔH = 750 - 749 = 1 kJ/mol